**Reaction enthalpies from bond strengths, calculated (isolated molecules, 298.15 K, bond dissociation enthalpies in kJ/mol, machine-learned potential, ±1.9 kJ/mol)**

N#Cc1cnn[nH]1 + hydrogen sulfide (S) -> Sc1cnn[nH]1 + hydrogen cyanide (C#N): ΔH 31.3 kJ/mol
  broken: C-C in N#Cc1cnn[nH]1 576.5, S-H in hydrogen sulfide (S) 380.5
  formed: C-S in Sc1cnn[nH]1 397.4, C-H in hydrogen cyanide (C#N) 528.3